**Calculated bonds broken and formed (gas phase, 298.15 K, bond dissociation enthalpies in kJ/mol, machine-learned potential, ±2 kJ/mol)**

CC(=O)c1cscc1O + methane (C) → COc1cscc1C(C)=O + hydrogen ([H][H]); broken O-H in CC(=O)c1cscc1O 374.4, C-H in methane (C) 438.0; formed O-C in COc1cscc1C(C)=O 256.7, H-H in hydrogen ([H][H]) 435.4; ΔH 812.4 - 692.1 = 120.3 kJ/mol